Conformers of C[C@@H](c1ccccc1)[C@@H]1CCC[C@H]2NC[C@@H]12, calculated (gas phase, atoms numbered as in the SMILES, hydrogens last, ±0.4 kJ/mol):

| conformer | shape | energy above the lowest (kJ/mol) |
| --- | --- | --- |
| 1 | C1-C2-C3-C4 -117°; C1-C2-C9-C10 179° | 0.0 |
| 2 | C1-C2-C3-C4 -150°; C1-C2-C9-C10 58° | 2.6 |
| 3 | C1-C2-C3-C4 -118°; C1-C2-C9-C10 176° | 12.9 |
| 4 | C1-C2-C3-C4 39°; C1-C2-C9-C10 -58° | 15.4 |
| 5 | C1-C2-C3-C4 66°; C1-C2-C9-C10 178° | 15.5 |